**Calculated bonds broken and formed (isolated molecules, 298.15 K, bond dissociation enthalpies in kJ/mol, from a machine-learned potential, ±2 kJ/mol)**

COCC=CC(=O)O + chlorine (ClCl) -> O=C(O)Cl + COCC=CCl
Broken: C-C in COCC=CC(=O)O 443.3, Cl-Cl in chlorine (ClCl) 242.0
Formed: C-Cl in O=C(O)Cl 352.0, C-Cl in COCC=CCl 398.3
ΔH = 685.3 - 750.3 = -65.0 kJ/mol